Calculated isomers of C10H11BN2O3 (gas phase, 298.15 K, from a machine-learned potential, ±0.7 kcal/mol):

isomer: ΔH relative to the lowest isomer listed (kcal/mol)
- N#Cc1ccc(CNC(=O)CB(O)O)cc1: 0.0
- N#Cc1ccc(CC(=O)NCB(O)O)cc1: 3.5